# Proton affinities, computed (gas phase, 298.15 K, machine-learned potential, ±0.5 kcal/mol)

## O=CCNC(=O)NCC1CC1

ion formed: atom; proton affinity (kcal/mol)
O=CCNC(=[OH+])NCC1CC1: O; 220.1

## O=CCNC(=O)NCCO

O=CCNC(=[OH+])NCCO: O; 223.5

## O=CCNC(=O)NCc1ccccc1

O=CCNC(=[OH+])NCc1ccccc1: O; 221.8

## C#CCNCBr

C#CC[NH2+]CBr: N; 207.0

## C#CCNCC#N

C#CC[NH2+]CC#N: N; 204.9
C#CCNCC#[NH+]: N; 190.2

## C#CCNCC(=O)OC

C#CC[NH2+]CC(=O)OC: N; 221.7

## C#CCNCC(F)(F)F

C#CC[NH2+]CC(F)(F)F: N; 208.8

## C#CCNCC(N)=O

C#CC[NH2+]CC(N)=O: N; 222.8
C#CCNCC(N)=[OH+]: O; 217.5